# Reaction energies (calculated, gas phase, 298.15 K, machine-learned potential, ±0.03 eV)

| reaction | heat of reaction (eV) | ΔG (eV) |
| --- | --- | --- |
| CC(=O)CC1OC1C#N + O = CC(=O)CC1OC1C(N)=O | -0.983 | -0.497 |
| CC(=O)CC1OC1C#N + CO = COC(C)(O)CC1OC1C#N | -0.447 | 0.165 |
| C=Cc1cnccn1 + ClCl = C=Cc1cnc(Cl)cn1 + Cl | -1.299 | -1.278 |
| C=Cc1cnccn1 + O = CC(O)c1cnccn1 | -0.462 | 0.026 |